Electron affinities of radicals, computed (isolated molecules, 298.15 K, ±0.5 kcal/mol)

radical: anion | electron affinity (kcal/mol)
[NH]CC1CCC(=O)O1: [NH-]CC1CCC(=O)O1 | 29.8
NCC1C[CH]C(=O)O1: NCC1C[CH-]C(=O)O1 | 41.9
[CH2]S(=O)C(C)(N)C#N: [CH2-]S(=O)C(C)(N)C#N | 52.9